Bond lengths and angles, calculated (gas phase, atoms numbered as in the SMILES, hydrogens last):

**CC(C)(CCO)[C@@H]1OCC[C@@H]1[C@@H](O)c1cnncc1S(N)(=O)=O**

| bond | length (Å) |
| --- | --- |
| C1-C2 | 1.533 |
| C2-C3 | 1.535 |
| C2-C4 | 1.536 |
| C4-C5 | 1.515 |
| C5-O6 | 1.422 |
| C2-C7 | 1.538 |
| C7-O8 | 1.430 |
| O8-C9 | 1.429 |
| C9-C10 | 1.542 |
| C10-C11 | 1.544 |
| C11-C12 | 1.523 |
| C12-O13 | 1.432 |
| C12-C14 | 1.514 |
| C14:C15 | 1.397 |
| C15:N16 | 1.332 |
| N16:N17 | 1.327 |
| N17:C18 | 1.331 |
| C18:C19 | 1.394 |
| C19-S20 | 1.784 |
| S20-N21 | 1.619 |
| S20=O22 | 1.424 |
| S20=O23 | 1.425 |
| C11-C7 | 1.542 |
| C19:C14 | 1.391 |

| angle | value (degrees) |
| --- | --- |
| C1-C2-C3 | 107.6 |
| C1-C2-C4 | 112.1 |
| C1-C2-C7 | 113.7 |
| C3-C2-C4 | 110.2 |
| C3-C2-C7 | 105.9 |
| C4-C2-C7 | 107.1 |
| C2-C4-C5 | 115.4 |
| C4-C5-O6 | 106.4 |
| C2-C7-O8 | 110.5 |
| C2-C7-C11 | 123.4 |
| O8-C7-C11 | 102.7 |
| C7-O8-C9 | 104.7 |
| O8-C9-C10 | 106.2 |
| C9-C10-C11 | 104.0 |

**CC(C)(CCO)[C@@H]1OCC[C@@H]1[C@H](O)c1cnncc1S(N)(=O)=O**

| bond | length (Å) |
| --- | --- |
| C1-C2 | 1.535 |
| C2-C3 | 1.534 |
| C2-C4 | 1.543 |
| C4-C5 | 1.525 |
| C5-O6 | 1.432 |
| C2-C7 | 1.546 |
| C7-O8 | 1.436 |
| O8-C9 | 1.419 |
| C9-C10 | 1.515 |
| C10-C11 | 1.528 |
| C11-C12 | 1.517 |
| C12-O13 | 1.422 |
| C12-C14 | 1.514 |
| C14:C15 | 1.401 |
| C15:N16 | 1.326 |
| N16:N17 | 1.335 |
| N17:C18 | 1.327 |
| C18:C19 | 1.398 |
| C19-S20 | 1.772 |
| S20-N21 | 1.637 |
| S20=O22 | 1.433 |
| S20=O23 | 1.424 |
| C11-C7 | 1.561 |
| C19:C14 | 1.382 |

| angle | value (degrees) |
| --- | --- |
| C1-C2-C3 | 106.1 |
| C1-C2-C4 | 108.0 |
| C1-C2-C7 | 106.3 |
| C3-C2-C4 | 113.5 |
| C3-C2-C7 | 111.5 |
| C4-C2-C7 | 110.9 |
| C2-C4-C5 | 115.9 |
| C4-C5-O6 | 112.1 |
| C2-C7-O8 | 107.1 |
| C2-C7-C11 | 122.0 |
| O8-C7-C11 | 104.3 |
| C7-O8-C9 | 111.0 |
| O8-C9-C10 | 105.4 |
| C9-C10-C11 | 100.5 |

**CC(C)(CCO)[C@@H]1OCC[C@H]1[C@@H](O)c1cnncc1S(N)(=O)=O**

| bond | length (Å) |
| --- | --- |
| C1-C2 | 1.531 |
| C2-C3 | 1.530 |
| C2-C4 | 1.534 |
| C4-C5 | 1.514 |
| C5-O6 | 1.424 |
| C2-C7 | 1.539 |
| C7-O8 | 1.432 |
| O8-C9 | 1.417 |
| C9-C10 | 1.517 |
| C10-C11 | 1.532 |
| C11-C12 | 1.539 |
| C12-O13 | 1.421 |
| C12-C14 | 1.515 |
| C14:C15 | 1.402 |
| C15:N16 | 1.326 |
| N16:N17 | 1.332 |
| N17:C18 | 1.328 |
| C18:C19 | 1.399 |
| C19-S20 | 1.779 |
| S20-N21 | 1.624 |
| S20=O22 | 1.429 |
| S20=O23 | 1.422 |
| C11-C7 | 1.550 |
| C19:C14 | 1.388 |

| angle | value (degrees) |
| --- | --- |
| C1-C2-C3 | 108.9 |
| C1-C2-C4 | 111.0 |
| C1-C2-C7 | 107.3 |
| C3-C2-C4 | 111.3 |
| C3-C2-C7 | 108.5 |
| C4-C2-C7 | 109.7 |
| C2-C4-C5 | 115.5 |
| C4-C5-O6 | 106.5 |
| C2-C7-O8 | 109.2 |
| C2-C7-C11 | 116.2 |
| O8-C7-C11 | 106.5 |
| C7-O8-C9 | 109.6 |
| O8-C9-C10 | 104.5 |
| C9-C10-C11 | 102.0 |

**N#CCC[P@@H]Cc1ccccc1**

| bond | length (Å) |
| --- | --- |
| N1#C2 | 1.156 |
| C2-C3 | 1.464 |
| C3-C4 | 1.533 |
| C4-P5 | 1.854 |
| P5-C6 | 1.860 |
| C6-C7 | 1.499 |
| C7:C8 | 1.397 |
| C8:C9 | 1.389 |
| C9:C10 | 1.392 |
| C10:C11 | 1.389 |
| C11:C12 | 1.393 |
| C12:C7 | 1.395 |

| angle | value (degrees) |
| --- | --- |
| N1-C2-C3 | 178.0 |
| C2-C3-C4 | 112.3 |
| C3-C4-P5 | 112.8 |
| C4-P5-C6 | 102.9 |
| P5-C6-C7 | 115.7 |
| C6-C7-C8 | 120.6 |
| C6-C7-C12 | 120.7 |
| C8-C7-C12 | 118.7 |
| C7-C8-C9 | 120.8 |
| C8-C9-C10 | 120.1 |
| C9-C10-C11 | 119.5 |
| C10-C11-C12 | 120.3 |
| C11-C12-C7 | 120.6 |

**N#C[C@@H]1CCC=C[C@@H]1c1cccs1**

| bond | length (Å) |
| --- | --- |
| N1#C2 | 1.157 |
| C2-C3 | 1.463 |
| C3-C4 | 1.530 |
| C4-C5 | 1.524 |
| C5-C6 | 1.500 |
| C6=C7 | 1.334 |
| C7-C8 | 1.505 |
| C8-C9 | 1.506 |
| C9:C10 | 1.369 |
| C10:C11 | 1.420 |
| C11:C12 | 1.366 |
| C12:S13 | 1.710 |
| C8-C3 | 1.548 |
| S13:C9 | 1.724 |

| angle | value (degrees) |
| --- | --- |
| N1-C2-C3 | 179.6 |
| C2-C3-C4 | 111.8 |
| C2-C3-C8 | 111.5 |
| C4-C3-C8 | 111.0 |
| C3-C4-C5 | 109.4 |
| C4-C5-C6 | 112.4 |
| C5-C6-C7 | 124.0 |
| C6-C7-C8 | 123.6 |
| C7-C8-C9 | 111.6 |
| C7-C8-C3 | 108.9 |
| C9-C8-C3 | 113.5 |
| C8-C9-C10 | 127.5 |
| C8-C9-S13 | 121.7 |
| C10-C9-S13 | 110.7 |

**NN[C@@H]1CCC[C@@H](C(F)(F)F)C1**

| bond | length (Å) |
| --- | --- |
| N1-N2 | 1.424 |
| N2-C3 | 1.462 |
| C3-C4 | 1.525 |
| C4-C5 | 1.526 |
| C5-C6 | 1.525 |
| C6-C7 | 1.527 |
| C7-C8 | 1.506 |
| C8-F9 | 1.340 |
| C8-F10 | 1.342 |
| C8-F11 | 1.342 |
| C7-C12 | 1.527 |
| C12-C3 | 1.526 |

| angle | value (degrees) |
| --- | --- |
| N1-N2-C3 | 114.4 |
| N2-C3-C4 | 109.1 |
| N2-C3-C12 | 110.1 |
| C4-C3-C12 | 110.7 |
| C3-C4-C5 | 112.3 |
| C4-C5-C6 | 111.1 |
| C5-C6-C7 | 110.2 |
| C6-C7-C8 | 111.3 |
| C6-C7-C12 | 110.8 |
| C8-C7-C12 | 110.7 |
| C7-C8-F9 | 111.9 |
| C7-C8-F10 | 112.4 |
| C7-C8-F11 | 111.8 |
| F9-C8-F10 | 106.8 |